Car cut from zinc sulfide, Zn20S20, calculated:

Root-mean-square spreads of the atoms along three axes (Å): as cut 3.9 × 3.4 × 2.4, relaxed 3.5 × 2.8 × 1.8

Energy released: 34.4 eV, ±2%

* * *

Cross cut from copper, Cu34:

Root-mean-square spreads of the atoms along three axes (Å): as cut 2.9 × 2.9 × 2.8, relaxed 2.7 × 1.9 × 1.6

Energy released: 22.0 eV, error not measured

* * *

House cut from gallium nitride, Ga12N12, heated, 1.5 ps at each temperature:

{"temperature (K)": "300", "bonds left from before heating": "100%", "pieces": "1", "outcome": "holds its shape"}
{"temperature (K)": "700", "bonds left from before heating": "91%", "pieces": "1", "outcome": "bends but holds"}
{"temperature (K)": "1100", "bonds left from before heating": "81%", "pieces": "1", "outcome": "rearranges"}
{"temperature (K)": "1600", "bonds left from before heating": "81%", "pieces": "1", "outcome": "rearranges"}
{"temperature (K)": "2200", "bonds left from before heating": "59%", "pieces": "2", "outcome": "loses its order and sheds a piece"}

Pieces at the end of 2200 K: Ga12N10 and N2

Relaxed (Å):
Ga -1.93 0.18 1.94
Ga -2.73 2.85 -0.22
Ga -2.38 2.32 4.62
N -1.10 -1.18 1.03
N -0.99 -0.37 6.53
N -1.34 0.97 3.57
N -1.66 1.81 0.94
N 0.23 2.71 4.73
Ga 0.29 -1.68 2.09
Ga -0.13 0.38 -0.31
Ga -0.21 0.07 4.84
Ga -0.27 2.13 2.25
N 0.98 -0.93 3.81
N 1.15 1.21 1.27
N 0.99 1.99 5.46
N 0.69 3.25 3.63
Ga 3.03 -2.64 0.23
Ga 2.32 -2.51 3.99
Ga 2.17 -0.06 2.48
Ga 2.75 2.18 1.25
Ga 2.44 2.24 4.09
N 2.18 -1.87 1.74
N 3.46 1.37 2.84
N 3.54 3.44 0.05

* * *

Spider cut from silicon carbide, C20H38Si20, heated, 1.5 ps at each temperature:

temperature (K),bonds left from before heating,pieces,outcome
300,100%,1,holds its shape
700,100%,1,holds its shape
1100,100%,1,holds its shape
1600,100%,1,holds its shape
2200,100%,1,holds its shape